Computed bond lengths and angles (isolated molecules, atoms numbered as in the SMILES, hydrogens last)

**O=C/C=C/C=C\O**

bond: length (Å)
- O1=C2: 1.213
- C2-C3: 1.460
- C3=C4: 1.346
- C4-C5: 1.442
- C5=C6: 1.341
- C6-O7: 1.358
- C2-H8: 1.106
- C3-H9: 1.083
- C4-H10: 1.085
- C5-H11: 1.080
- C6-H12: 1.082
- O7-H13: 0.957

angle: value (degrees)
- O1-C2-C3: 124.4
- C2-C3-C4: 120.3
- C3-C4-C5: 124.4
- C4-C5-C6: 123.4
- C5-C6-O7: 121.7

**O=C/C=C\C=C/O**

bond: length (Å)
- O1=C2: 1.228
- C2-C3: 1.444
- C3=C4: 1.364
- C4-C5: 1.435
- C5=C6: 1.360
- C6-O7: 1.317
- C2-H8: 1.099
- C3-H9: 1.082
- C4-H10: 1.085
- C5-H11: 1.081
- C6-H12: 1.083
- O7-H13: 0.993

angle: value (degrees)
- O1-C2-C3: 127.3
- C2-C3-C4: 130.1
- C3-C4-C5: 136.1
- C4-C5-C6: 132.2
- C5-C6-O7: 129.6

**O=C/C=C\C=C\O**

bond: length (Å)
- O1=C2: 1.217
- C2-C3: 1.464
- C3=C4: 1.352
- C4-C5: 1.438
- C5=C6: 1.343
- C6-O7: 1.347
- C2-H8: 1.103
- C3-H9: 1.082
- C4-H10: 1.085
- C5-H11: 1.081
- C6-H12: 1.082
- O7-H13: 0.962

angle: value (degrees)
- O1-C2-C3: 126.0
- C2-C3-C4: 125.6
- C3-C4-C5: 127.0
- C4-C5-C6: 119.8
- C5-C6-O7: 125.9

**C[C@@H]1CC[C@H](C(F)(F)F)[C@H](CO)C1**

bond: length (Å)
- C1-C2: 1.521
- C2-C3: 1.525
- C3-C4: 1.525
- C4-C5: 1.534
- C5-C6: 1.515
- C6-F7: 1.339
- C6-F8: 1.339
- C6-F9: 1.351
- C5-C10: 1.540
- C10-C11: 1.524
- C11-O12: 1.418
- C10-C13: 1.529
- C13-C2: 1.526
- C1-H14: 1.092
- C1-H15: 1.090
- C1-H16: 1.090
- C2-H17: 1.097
- C3-H18: 1.093
- C3-H19: 1.092
- C4-H20: 1.089
- C4-H21: 1.093
- C5-H22: 1.092
- C10-H23: 1.095
- C11-H24: 1.093
- C11-H25: 1.090
- O12-H26: 0.958
- C13-H27: 1.093
- C13-H28: 1.093

angle: value (degrees)
- C1-C2-C3: 111.3
- C1-C2-C13: 111.2
- C3-C2-C13: 110.1
- C2-C3-C4: 111.6
- C3-C4-C5: 113.3
- C4-C5-C6: 111.7
- C4-C5-C10: 109.9
- C6-C5-C10: 115.2
- C5-C6-F7: 111.6
- C5-C6-F8: 114.4
- C5-C6-F9: 111.5
- F7-C6-F8: 106.8
- F7-C6-F9: 105.8
- F8-C6-F9: 106.2

**Nc1cccc(C(=O)Cc2ccccc2)c1**

bond: length (Å)
- N1-C2: 1.394
- C2:C3: 1.399
- C3:C4: 1.387
- C4:C5: 1.391
- C5:C6: 1.395
- C6-C7: 1.494
- C7=O8: 1.216
- C7-C9: 1.518
- C9-C10: 1.512
- C10:C11: 1.393
- C11:C12: 1.391
- C12:C13: 1.390
- C13:C14: 1.391
- C14:C15: 1.390
- C6:C16: 1.394
- C16:C2: 1.392
- C15:C10: 1.395
- N1-H17: 1.006
- N1-H18: 1.006
- C3-H19: 1.082
- C4-H20: 1.081
- C5-H21: 1.079
- C9-H22: 1.090
- C9-H23: 1.089
- C11-H24: 1.083
- C12-H25: 1.081
- C13-H26: 1.081
- C14-H27: 1.081
- C15-H28: 1.083
- C16-H29: 1.082

angle: value (degrees)
- N1-C2-C3: 120.4
- N1-C2-C16: 120.7
- C3-C2-C16: 118.8
- C2-C3-C4: 120.4
- C3-C4-C5: 120.7
- C4-C5-C6: 119.2
- C5-C6-C7: 122.3
- C5-C6-C16: 120.1
- C7-C6-C16: 117.6
- C6-C7-O8: 120.9
- C6-C7-C9: 119.1
- O8-C7-C9: 120.0
- C7-C9-C10: 111.5
- C9-C10-C11: 120.8

**O=Cc1ccc(C(F)F)cc1**

bond: length (Å)
- O1=C2: 1.209
- C2-C3: 1.480
- C3:C4: 1.395
- C4:C5: 1.385
- C5:C6: 1.396
- C6-C7: 1.502
- C7-F8: 1.357
- C7-F9: 1.357
- C6:C10: 1.390
- C10:C11: 1.390
- C11:C3: 1.391
- C2-H12: 1.104
- C4-H13: 1.081
- C5-H14: 1.080
- C7-H15: 1.090
- C10-H16: 1.080
- C11-H17: 1.083

angle: value (degrees)
- O1-C2-C3: 124.2
- C2-C3-C4: 120.5
- C2-C3-C11: 119.4
- C4-C3-C11: 120.1
- C3-C4-C5: 119.8
- C4-C5-C6: 119.9
- C5-C6-C7: 119.5
- C5-C6-C10: 120.5
- C7-C6-C10: 120.0
- C6-C7-F8: 110.5
- C6-C7-F9: 110.6
- F8-C7-F9: 107.5
- C6-C10-C11: 119.5
- C10-C11-C3: 120.2